Calculated bond strengths of C=C(O)C=CCC#N (isolated molecules, 298.15 K, from a machine-learned potential, ±0.02 eV):

{"bond": "C-H", "radicals_formed": "C=C(O)C=C[CH]C#N + [H]", "bond_dissociation_enthalpy_ev": 3.361}
{"bond": "O-H", "radicals_formed": "C=C([O])C=CCC#N + [H]", "bond_dissociation_enthalpy_ev": 3.744}
{"bond": "C-C", "radicals_formed": "[CH]=CC(=C)O + [CH2]C#N", "bond_dissociation_enthalpy_ev": 4.111}
{"bond": "C-C", "radicals_formed": "[CH2]C=CC(=C)O + [C]#N", "bond_dissociation_enthalpy_ev": 4.403}
{"bond": "C-O", "radicals_formed": "C=[C]C=CCC#N + [OH]", "bond_dissociation_enthalpy_ev": 4.447}
{"bond": "C-H", "radicals_formed": "C=C(O)[C]=CCC#N + [H]", "bond_dissociation_enthalpy_ev": 4.717}
{"bond": "C-H", "radicals_formed": "C=C(O)C=[C]CC#N + [H]", "bond_dissociation_enthalpy_ev": 4.867}
{"bond": "C-H", "radicals_formed": "[CH]=C(O)C=CCC#N + [H]", "bond_dissociation_enthalpy_ev": 4.951}
{"bond": "C-C", "radicals_formed": "C=[C]O + [CH]=CCC#N", "bond_dissociation_enthalpy_ev": 5.093}